# Bond lengths and angles (calculated, isolated molecules, atoms numbered as in the SMILES, hydrogens last)

## CS/C=C/C(C)C

{"bond": "C1-S2", "length_angstrom": 1.802}
{"bond": "S2-C3", "length_angstrom": 1.752}
{"bond": "C3=C4", "length_angstrom": 1.335}
{"bond": "C4-C5", "length_angstrom": 1.499}
{"bond": "C5-C6", "length_angstrom": 1.528}
{"bond": "C5-C7", "length_angstrom": 1.527}

{"angle": "C1-S2-C3", "value_degrees": 99.5}
{"angle": "S2-C3-C4", "value_degrees": 123.3}
{"angle": "C3-C4-C5", "value_degrees": 124.1}
{"angle": "C4-C5-C6", "value_degrees": 110.6}
{"angle": "C4-C5-C7", "value_degrees": 110.3}
{"angle": "C6-C5-C7", "value_degrees": 110.5}

## CS/C=C\C(N)=O

{"bond": "C1-S2", "length_angstrom": 1.802}
{"bond": "S2-C3", "length_angstrom": 1.746}
{"bond": "C3=C4", "length_angstrom": 1.342}
{"bond": "C4-C5", "length_angstrom": 1.484}
{"bond": "C5-N6", "length_angstrom": 1.363}
{"bond": "C5=O7", "length_angstrom": 1.219}

{"angle": "C1-S2-C3", "value_degrees": 99.2}
{"angle": "S2-C3-C4", "value_degrees": 128.2}
{"angle": "C3-C4-C5", "value_degrees": 129.4}
{"angle": "C4-C5-N6", "value_degrees": 117.7}
{"angle": "C4-C5-O7", "value_degrees": 120.1}
{"angle": "N6-C5-O7", "value_degrees": 122.1}

## CS/C=C/[C@@H]1CO1

{"bond": "C1-S2", "length_angstrom": 1.802}
{"bond": "S2-C3", "length_angstrom": 1.746}
{"bond": "C3=C4", "length_angstrom": 1.336}
{"bond": "C4-C5", "length_angstrom": 1.470}
{"bond": "C5-C6", "length_angstrom": 1.465}
{"bond": "C6-O7", "length_angstrom": 1.426}
{"bond": "O7-C5", "length_angstrom": 1.437}

{"angle": "C1-S2-C3", "value_degrees": 99.5}
{"angle": "S2-C3-C4", "value_degrees": 123.3}
{"angle": "C3-C4-C5", "value_degrees": 122.2}
{"angle": "C4-C5-C6", "value_degrees": 121.3}
{"angle": "C4-C5-O7", "value_degrees": 115.9}
{"angle": "C6-C5-O7", "value_degrees": 58.9}
{"angle": "C5-C6-O7", "value_degrees": 59.6}
{"angle": "C6-O7-C5", "value_degrees": 61.6}